Calculated forces (±9 meV/Å), one bond to hydrogen stretched or pressed. Atoms in the order of the SMILES, hydrogens last

molecule,bond,relaxed length (Å),length (Å),"force on H, away from its neighbour (meV/Å)",energy above the relaxed shape (meV)
CCC[C@@H](CC)CN,C6–H21,1.091,1.418,-4422,982